Calculated tautomers (isolated molecules, 298.15 K, ±3 kJ/mol):

| tautomer A | tautomer B | ΔH (A to B) (kJ/mol) | ΔG (A to B) (kJ/mol) | B at equilibrium (%) |
| --- | --- | --- | --- | --- |
| CC(C)c1ccc(Cc2ccccc2)nc1 | CC(C)C1=CNC(=Cc2ccccc2)C=C1 | 74 | 75 | <1 |